Bond dissociation enthalpy by substituent (computed, isolated molecules, 298.15 K, ±2 kJ/mol)

substituent	molecule	product	bond dissociation enthalpy (kJ/mol)
chloro	CC(=O)CC(=O)C(=O)CCl	CC(=O)CC(=O)[C]=O + [CH2]Cl	327.5
phenoxy	CC(=O)CC(=O)C(=O)COc1ccccc1	CC(=O)CC(=O)[C]=O + [CH2]Oc1ccccc1	330.4
mercapto	CC(=O)CC(=O)C(=O)CS	CC(=O)CC(=O)[C]=O + [CH2]S	318.5
amino	CC(=O)CC(=O)C(=O)CN	CC(=O)CC(=O)[C]=O + [CH2]N	320.5
H	CC(=O)CC(=O)C(C)=O	CC(=O)CC(=O)[C]=O + [CH3]	353.2
chloromethyl	CC(=O)CC(=O)C(=O)CCCl	CC(=O)CC(=O)[C]=O + [CH2]CCl	345.6

substituent	molecule	product	bond dissociation enthalpy (kJ/mol)
trifluoromethoxy	N#CCC(C#N)OC(F)(F)F	N#CC[CH]OC(F)(F)F + [C]#N	464.9
H	N#CCCC#N	[C]#N + [CH2]CC#N	498.1
amino	N#CCC(N)C#N	N#CC[CH]N + [C]#N	456.2
2-furyl	N#CCC(C#N)c1ccco1	N#CC[CH]c1ccco1 + [C]#N	420.3
4-(trifluoromethyl)phenyl	N#CCC(C#N)c1ccc(C(F)(F)F)cc1	N#CC[CH]c1ccc(C(F)(F)F)cc1 + [C]#N	440.7
methyl	CC(C#N)CC#N	C[CH]CC#N + [C]#N	493.6
hydroxy	N#CCC(O)C#N	N#CC[CH]O + [C]#N	464.9
isopropenyl	C=C(C)C(C#N)CC#N	C=C(C)[CH]CC#N + [C]#N	437.6